Conformers, computed (isolated molecules, atoms numbered as in the SMILES, hydrogens last, machine-learned potential, ±0.4 kJ/mol)

C=C[C@H](Cl)C[C@H](C=C)c1ccc(F)cc1:

conformer: shape | relative energy (kJ/mol)
- 1: C1-C2-C3-Cl4 -119°; C2-C3-C5-C6 -178°; C3-C5-C6-C7 -179°; C5-C6-C7-C8 -3°; C5-C6-C9-C10 74° | 0.0
- 2: C1-C2-C3-Cl4 -119°; C2-C3-C5-C6 -177°; C3-C5-C6-C7 -177°; C5-C6-C7-C8 -132°; C5-C6-C9-C10 -120° | 1.3
- 3: C1-C2-C3-Cl4 4°; C2-C3-C5-C6 -173°; C3-C5-C6-C7 -175°; C5-C6-C7-C8 -131°; C5-C6-C9-C10 59° | 4.3
- 4: C1-C2-C3-Cl4 -121°; C2-C3-C5-C6 -69°; C3-C5-C6-C7 -70°; C5-C6-C7-C8 -12°; C5-C6-C9-C10 75° | 6.3
- 5: C1-C2-C3-Cl4 -113°; C2-C3-C5-C6 -70°; C3-C5-C6-C7 -164°; C5-C6-C7-C8 -129°; C5-C6-C9-C10 52° | 10.6

C=C[C@H](Cl)C[C@@H](C=C)c1ccc(OC)cc1:

- 1: C1-C2-C3-Cl4 -119°; C2-C3-C5-C6 -64°; C3-C5-C6-C7 180°; C5-C6-C7-C8 -115°; C5-C6-C9-C10 127° | 0.0
- 2: C1-C2-C3-Cl4 -120°; C2-C3-C5-C6 -177°; C3-C5-C6-C7 61°; C5-C6-C7-C8 -111°; C5-C6-C9-C10 119° | 1.3
- 3: C1-C2-C3-Cl4 -117°; C2-C3-C5-C6 -175°; C3-C5-C6-C7 63°; C5-C6-C7-C8 -112°; C5-C6-C9-C10 -54° | 2.2
- 4: C1-C2-C3-Cl4 3°; C2-C3-C5-C6 -172°; C3-C5-C6-C7 61°; C5-C6-C7-C8 -111°; C5-C6-C9-C10 122° | 4.4
- 5: C1-C2-C3-Cl4 124°; C2-C3-C5-C6 -175°; C3-C5-C6-C7 62°; C5-C6-C7-C8 -113°; C5-C6-C9-C10 125° | 5.2

C=C[C@H](Cl)C[C@@H](C=C)c1ccc([N+](=O)[O-])cc1:

- 1: C1-C2-C3-Cl4 -118°; C2-C3-C5-C6 -64°; C3-C5-C6-C7 180°; C5-C6-C7-C8 -116°; C5-C6-C9-C10 126° | 0.0
- 2: C1-C2-C3-Cl4 -118°; C2-C3-C5-C6 -176°; C3-C5-C6-C7 63°; C5-C6-C7-C8 -113°; C5-C6-C9-C10 -55° | 0.2
- 3: C1-C2-C3-Cl4 -118°; C2-C3-C5-C6 -174°; C3-C5-C6-C7 70°; C5-C6-C7-C8 11°; C5-C6-C9-C10 -83° | 2.3
- 4: C1-C2-C3-Cl4 4°; C2-C3-C5-C6 -172°; C3-C5-C6-C7 62°; C5-C6-C7-C8 -112°; C5-C6-C9-C10 121° | 3.1
- 5: C1-C2-C3-Cl4 124°; C2-C3-C5-C6 -175°; C3-C5-C6-C7 63°; C5-C6-C7-C8 -114°; C5-C6-C9-C10 -56° | 3.4